Calculated proton affinities (gas phase, 298.15 K, machine-learned potential, ±2 kJ/mol)

**C=CC(OC(=O)CF)C1CC1**

ion formed,atom,proton affinity (kJ/mol)
C=CC(OC(=[OH+])CF)C1CC1,O,843.2
C=CC([OH+]C(=O)CF)C1CC1,O,766.0

**C=CC(OC(=O)CF)c1ccc(OC)cc1**

ion formed,atom,proton affinity (kJ/mol)
C=CC(OC(=[OH+])CF)c1ccc(OC)cc1,O,850.9
C=CC(OC(=O)CF)c1ccc([OH+]C)cc1,O,781.8

**C=CC(OC(=O)CF)c1ccncc1**

ion formed,atom,proton affinity (kJ/mol)
C=CC(OC(=O)CF)c1cc[nH+]cc1,N,943.9
C=CC(OC(=[OH+])CF)c1ccncc1,O,821.2

**C=CC(OC(=O)CN(C)C)Oc1ccccc1**

ion formed,atom,proton affinity (kJ/mol)
C=CC(OC(=O)C[NH+](C)C)Oc1ccccc1,N,966.5

**C=CC(OC(=O)CN(C)C)[N+](=O)[O-]**

ion formed,atom,proton affinity (kJ/mol)
C=CC(OC(=O)C[NH+](C)C)[N+](=O)[O-],N,946.9

**C=CC(OC(=O)CN)C1CO1**

ion formed,atom,proton affinity (kJ/mol)
C=CC(OC(=O)C[NH3+])C1CO1,N,921.0
C=CC(OC(=[OH+])CN)C1CO1,O,892.4